Enthalpies of homolysis, computed (isolated molecules, 298.15 K, some bonds left out, ±2 kJ/mol)

**CNC(C)(COc1ccc(F)cn1)NS(=O)(=O)c1nnno1**

| bond | radicals formed | enthalpy of homolysis (kJ/mol) |
| --- | --- | --- |
| C-O | [CH2]C(C)(NC)NS(=O)(=O)c1nnno1 + [O]c1ccc(F)cn1 | 315 |
| C-C | CN[C](C)NS(=O)(=O)c1nnno1 + [CH2]Oc1ccc(F)cn1 | 329 |
| C-N | C[NH] + C[C](COc1ccc(F)cn1)NS(=O)(=O)c1nnno1 | 329 |
| C-N | [CH3] + CC([NH])(COc1ccc(F)cn1)NS(=O)(=O)c1nnno1 | 338 |
| C-C | CN[C](COc1ccc(F)cn1)NS(=O)(=O)c1nnno1 + [CH3] | 343 |
| N-S | CNC(C)([NH])COc1ccc(F)cn1 + O=[S](=O)c1nnno1 | 344 |
| C-N | CN[C](C)COc1ccc(F)cn1 + [NH]S(=O)(=O)c1nnno1 | 374 |
| C-H | [CH2]NC(C)(COc1ccc(F)cn1)NS(=O)(=O)c1nnno1 + [H] | 381 |
| N-H | C[N]C(C)(COc1ccc(F)cn1)NS(=O)(=O)c1nnno1 + [H] | 399 |
| C-H | CNC(C)([CH]Oc1ccc(F)cn1)NS(=O)(=O)c1nnno1 + [H] | 406 |
| C-H | [CH2]C(COc1ccc(F)cn1)(NC)NS(=O)(=O)c1nnno1 + [H] | 429 |
| C-O | CNC(C)(C[O])NS(=O)(=O)c1nnno1 + Fc1cc[c]nc1 | 431 |
| N-H | CNC(C)(COc1ccc(F)cn1)[N]S(=O)(=O)c1nnno1 + [H] | 438 |
| C-H | CNC(C)(COc1ccc(F)[c]n1)NS(=O)(=O)c1nnno1 + [H] | 462 |
| C-H | CNC(C)(COc1c[c]c(F)cn1)NS(=O)(=O)c1nnno1 + [H] | 476 |
| C-H | CNC(C)(COc1[c]cc(F)cn1)NS(=O)(=O)c1nnno1 + [H] | 479 |
| C-F | CNC(C)(COc1cc[c]cn1)NS(=O)(=O)c1nnno1 + [F] | 517 |

**c1nncc2c1CN2**

| bond | radicals formed | enthalpy of homolysis (kJ/mol) |
| --- | --- | --- |
| N-H | c1nncc2c1C[N]2 + [H] | 387 |
| C-H | [CH]1Nc2cnncc21 + [H] | 390 |
| C-H | [c]1nncc2c1NC2 + [H] | 454 |
| C-H | [c]1nncc2c1CN2 + [H] | 456 |

**COC(=O)CC#CC[N+](=O)[O-]**

| bond | radicals formed | enthalpy of homolysis (kJ/mol) |
| --- | --- | --- |
| C-N | [CH2]C#CCC(=O)OC + O=[N+][O-] | 193 |
| C-C | CO[C]=O + [CH2]C#CC[N+](=O)[O-] | 339 |
| C-H | COC(=O)[CH]C#CC[N+](=O)[O-] + [H] | 360 |
| C-H | COC(=O)CC#C[CH][N+](=O)[O-] + [H] | 364 |
| C-O | [CH3] + [O]C(=O)CC#CC[N+](=O)[O-] | 371 |
| C-H | [CH2]OC(=O)CC#CC[N+](=O)[O-] + [H] | 420 |
| C-O | C[O] + O=[C]CC#CC[N+](=O)[O-] | 421 |
| C-C | [CH2]C(=O)OC + [C]#CC[N+](=O)[O-] | 507 |
| C-C | [C]#CCC(=O)OC + [CH2][N+](=O)[O-] | 509 |

**CC(=O)OCCCCOO**

| bond | radicals formed | enthalpy of homolysis (kJ/mol) |
| --- | --- | --- |
| O-O | CC(=O)OCCCC[O] + [OH] | 194 |
| C-O | [CH2]CCCOC(C)=O + [O]O | 306 |
| O-H | CC(=O)OCCCCO[O] + [H] | 369 |
| C-C | [CH2]OC(C)=O + [CH2]CCOO | 386 |
| C-O | CC([O])=O + [CH2]CCCOO | 387 |
| C-C | [CH2]COC(C)=O + [CH2]COO | 393 |
| C-C | [CH3] + O=[C]OCCCCOO | 399 |
| C-H | CC(=O)O[CH]CCCOO + [H] | 412 |
| C-H | [CH2]C(=O)OCCCCOO + [H] | 413 |
| C-H | CC(=O)OC[CH]CCOO + [H] | 413 |
| C-H | CC(=O)OCC[CH]COO + [H] | 414 |
| C-O | C[C]=O + [O]CCCCOO | 426 |

**OCc1ccc(COC2CCCCCSC2)c(F)c1**

| bond | radicals formed | enthalpy of homolysis (kJ/mol) |
| --- | --- | --- |
| C-O | [CH2]c1ccc(CO)cc1F + [O]C1CCCCCSC1 | 303 |
| C-H | OCc1ccc([CH]OC2CCCCCSC2)c(F)c1 + [H] | 344 |
| C-O | [OH] + [CH2]c1ccc(COC2CCCCCSC2)c(F)c1 | 344 |
| C-O | [O]Cc1ccc(CO)cc1F + [CH]1CCCCCSC1 | 348 |
| C-H | O[CH]c1ccc(COC2CCCCCSC2)c(F)c1 + [H] | 349 |
| C-H | OCc1ccc(COC2CCCC[CH]SC2)c(F)c1 + [H] | 381 |
| C-H | OCc1ccc(COC2[CH]SCCCCC2)c(F)c1 + [H] | 382 |
| C-H | OCc1ccc(CO[C]2CCCCCSC2)c(F)c1 + [H] | 386 |
| C-H | OCc1ccc(COC2[CH]CCCCSC2)c(F)c1 + [H] | 394 |
| C-H | OCc1ccc(COC2C[CH]CCCSC2)c(F)c1 + [H] | 397 |
| C-H | OCc1ccc(COC2CC[CH]CCSC2)c(F)c1 + [H] | 398 |
| C-H | OCc1ccc(COC2CCC[CH]CSC2)c(F)c1 + [H] | 402 |
| C-C | [CH2]O + Fc1c[c]ccc1COC1CCCCCSC1 | 416 |
| C-C | OCc1cc[c]c(F)c1 + [CH2]OC1CCCCCSC1 | 430 |
| O-H | [O]Cc1ccc(COC2CCCCCSC2)c(F)c1 + [H] | 440 |
| C-H | OCc1[c]cc(COC2CCCCCSC2)c(F)c1 + [H] | 474 |
| C-H | OCc1c[c]c(COC2CCCCCSC2)c(F)c1 + [H] | 477 |
| C-H | OCc1[c]c(F)c(COC2CCCCCSC2)cc1 + [H] | 482 |
| C-F | OCc1c[c]c(COC2CCCCCSC2)cc1 + [F] | 529 |

**COC(=O)c1cc2ccc(C(C)C)cc2o1**

| bond | radicals formed | enthalpy of homolysis (kJ/mol) |
| --- | --- | --- |
| C-C | C[CH]c1ccc2cc(C(=O)OC)oc2c1 + [CH3] | 316 |
| C-H | COC(=O)c1cc2ccc([C](C)C)cc2o1 + [H] | 359 |
| C-O | [CH3] + CC(C)c1ccc2cc(C([O])=O)oc2c1 | 371 |
| C-H | [CH2]OC(=O)c1cc2ccc(C(C)C)cc2o1 + [H] | 416 |
| C-O | C[O] + CC(C)c1ccc2cc([C]=O)oc2c1 | 417 |
| C-C | COC(=O)c1cc2cc[c]cc2o1 + C[CH]C | 423 |
| C-H | [CH2]C(C)c1ccc2cc(C(=O)OC)oc2c1 + [H] | 425 |
| C-H | COC(=O)c1cc2c[c]c(C(C)C)cc2o1 + [H] | 471 |
| C-C | CO[C]=O + CC(C)c1ccc2c[c]oc2c1 | 473 |
| C-H | COC(=O)c1cc2[c]cc(C(C)C)cc2o1 + [H] | 475 |
| C-H | COC(=O)c1cc2ccc(C(C)C)[c]c2o1 + [H] | 480 |
| C-H | COC(=O)c1[c]c2ccc(C(C)C)cc2o1 + [H] | 506 |